## Bonds broken and formed, computed (isolated molecules, 298.15 K, bond dissociation enthalpies in kcal/mol, ±0.5 kcal/mol)

O=[N+]([O-])C=C[N+](=O)[O-] + [H][H] → C=C[N+](=O)[O-] + O=[NH+][O-]
Broken: C-N in O=[N+]([O-])C=C[N+](=O)[O-] 66.1, H-H in [H][H] 104.1
Formed: C-H in C=C[N+](=O)[O-] 113.9, N-H in O=[NH+][O-] 70.4
ΔH = 170.2 - 184.3 = -14.1 kcal/mol

c1scc2c1NCN2 + Cl → Clc1scc2c1NCN2 + [H][H]
Broken: C-H in c1scc2c1NCN2 118.5, Cl-H in Cl 103.0
Formed: C-Cl in Clc1scc2c1NCN2 99.2, H-H in [H][H] 104.1
ΔH = 221.5 - 203.3 = 18.2 kcal/mol